## Calculated vibrations of N#C[C@H](CC(F)(F)F)N=O, C4H3F3N2O (gas phase, harmonic)

Harmonic vibrations (cm^-1): 45, 60, 90, 134, 174, 257, 266, 363, 400, 465, 493, 535, 569, 641, 681, 762, 863, 925, 983, 1100, 1157, 1210, 1218, 1286, 1318, 1333, 1430, 1470, 1632, 2298, 3086, 3095, 3152
Zero-point energy: 200 kJ/mol
Entropy at 298.15 K (vibrations below 60 cm^-1 counted as 60): 410.7 J/(mol K)
Rotational constants (GHz): 2.140, 0.909, 0.744